# Computed geometry (isolated molecules, Å, at the energy minimum)

18
C7H8F2O
H 0.12 2.46 -0.09
H -1.34 0.36 0.04
H 1.35 -1.04 -0.20
C 0.27 -0.99 -0.34
H 1.44 1.45 -0.60
C -0.33 -2.17 0.37
F 0.20 -3.32 -0.13
O -1.02 0.96 -2.48
C 0.03 0.50 1.62
C 0.35 1.52 -0.58
F -1.67 -2.22 0.14
C -0.26 0.35 0.19
C -0.15 1.64 -2.00
H 0.53 0.72 3.82
H -0.18 -2.17 1.45
H 0.33 2.43 -2.60
H 0.05 -1.09 -1.40
C 0.30 0.62 2.79

Structure: C#C[C@@H](CC=O)CC(F)F

35
C10H17N5O2S
N -1.06 -2.44 -0.19
H -1.30 -3.77 -1.77
C -1.55 0.22 1.17
C 3.04 3.46 1.69
H -1.03 -1.47 2.38
H 0.34 -3.75 -1.11
H -1.85 0.88 1.98
H -0.81 -4.04 1.20
H -0.67 3.02 -1.06
H -2.43 -0.25 0.73
C -0.48 0.31 -0.91
C 0.16 1.21 -1.96
N 0.53 -0.62 -0.46
C -0.53 -3.13 -1.36
N 3.09 3.90 0.40
H 0.29 -0.34 2.11
O 0.77 0.69 -2.87
C -1.60 -3.42 0.74
C -0.55 -0.83 1.64
H 3.78 3.71 2.42
O -0.95 1.07 0.18
H -2.27 -4.09 0.20
N 1.35 2.64 0.80
H -0.24 -2.42 -2.13
C -0.01 2.72 -1.88
H 0.51 2.07 0.70
C 2.01 3.36 -0.12
N 2.01 2.69 1.98
H -0.44 3.05 -2.82
H 0.82 -2.25 0.77
H -2.17 -2.95 1.53
H -1.34 -0.19 -1.38
H 1.03 -1.00 -1.24
S 1.56 3.60 -1.79
C -0.02 -1.62 0.44

Structure: CN(C)[C@@H]1CCO[C@@H](C(=O)CSc2ncn[nH]2)N1

20
C6H10N2O2
H -1.04 0.65 1.89
C 2.14 -0.33 -0.48
C -0.31 -0.23 0.12
N 3.05 0.39 -1.16
H -2.73 -1.06 1.20
H 1.32 0.48 1.30
O -0.28 -1.52 0.68
H 0.54 -1.93 0.37
H -3.47 0.53 1.34
C -1.37 0.58 0.86
C -0.66 -0.29 -1.33
H 1.01 1.48 -0.13
H -3.10 -0.12 -0.25
H -1.39 1.59 0.44
O 2.19 -1.56 -0.41
N -0.91 -0.30 -2.45
H 2.93 1.37 -1.32
C 1.07 0.45 0.24
C -2.75 -0.06 0.78
H 3.75 -0.11 -1.69

Structure: CC[C@@](O)(C#N)CC(N)=O

51
C18H28N4S
C 2.22 -3.76 2.30
N -0.05 -1.20 -0.30
H 1.63 -2.36 3.85
C -0.22 2.26 -2.64
C -1.10 -0.02 1.56
N -0.41 0.97 -2.09
C -1.13 0.93 -0.78
H -2.06 0.39 -0.95
H 1.71 -1.10 1.73
H -2.06 2.87 -0.97
H 3.15 -3.23 2.08
H -2.59 3.11 1.45
C -1.04 0.05 -3.06
H 0.07 5.65 -4.19
C 0.95 3.00 -2.32
H -2.14 1.19 2.99
H -0.46 0.06 -3.98
H 0.69 -1.13 -0.99
H 0.77 -4.94 1.24
C 1.22 -2.80 2.94
C 0.82 -1.68 1.98
H 0.27 -0.02 3.23
N -1.02 3.93 -4.04
H -1.98 -0.63 1.34
N -1.13 2.73 -3.48
H 1.70 1.12 -1.33
C -0.23 -0.75 2.60
H -2.06 0.34 -3.29
H 2.47 -4.56 3.00
H -0.59 2.87 0.01
C -1.55 1.33 2.09
C -1.50 2.30 -0.22
C 0.28 -2.25 0.67
C -0.33 0.12 0.25
S 2.23 2.35 -1.32
C 1.65 -4.34 1.01
H 0.59 0.68 0.47
C 0.04 4.68 -3.73
C 1.06 4.25 -2.88
H -0.66 1.90 2.38
H 0.84 -3.63 -0.88
H 0.32 -3.35 3.22
H 2.37 -5.01 0.54
H -0.88 -1.33 3.26
C -2.32 2.13 1.05
H -0.63 -2.81 0.91
H 1.92 4.88 -2.70
H -1.02 -0.94 -2.62
C 1.27 -3.23 0.04
H -3.26 1.62 0.81
H 2.17 -2.67 -0.24

Structure: CN(c1nnccc1S)[C@@H]1CCC[C@@H]2C[C@H]3CCCC[C@@H]3N[C@H]21

51
C18H28N4S
H 2.38 -3.28 1.11
N -0.90 -0.15 0.01
H 0.08 -1.68 -1.05
C -1.87 1.00 3.82
C -2.56 1.32 -1.03
N -2.03 -0.25 3.40
H 0.01 -2.49 1.23
C -0.67 1.70 3.72
H -1.54 -0.66 0.61
C 0.80 -1.80 0.91
H 2.18 -1.38 -2.19
C -1.58 0.19 -1.25
H 3.32 -0.14 -1.68
H -0.33 -0.35 -2.91
C -3.41 1.57 -2.28
H -2.75 1.45 4.26
H 2.44 0.85 2.20
H -0.98 2.59 -2.90
N 1.23 -0.97 2.06
H 0.55 1.96 -1.17
H -2.14 -0.69 -1.62
H -3.20 1.10 -0.17
C 1.97 -2.61 0.35
C 1.38 0.01 -0.76
H 2.12 -1.06 3.94
C 0.17 -0.26 2.68
H 1.40 -2.60 3.43
H -0.55 1.56 -4.25
C -1.11 1.59 -3.32
C -0.54 0.55 -2.34
H -2.97 1.97 -4.37
S 1.95 1.85 2.96
N -0.99 -0.88 2.85
H 1.47 1.30 -2.50
H -1.99 2.22 -0.76
H -2.72 0.30 -3.90
C 3.08 -1.75 -0.25
H -4.28 0.91 -2.28
C -2.60 1.33 -3.57
C 0.40 1.06 3.13
H 1.56 -3.26 -0.43
H -3.79 2.59 -2.27
H -0.60 2.72 4.07
C 0.29 -0.94 -0.25
H 2.93 -2.03 2.71
H 3.54 -1.15 0.54
H 3.86 -2.39 -0.67
C 0.76 1.04 -1.71
H 1.75 0.55 0.12
C 2.53 -0.80 -1.32
C 1.96 -1.72 3.09

Structure: CN(c1nnccc1S)[C@@H]1CCC[C@H]2C[C@@H]3CCCC[C@@H]3N[C@@H]21

25
C10H10F3NO
H -0.19 -1.24 2.07
C 0.24 2.18 -1.77
H -0.70 -2.67 1.12
O -1.88 -0.98 0.91
C -0.60 -1.59 1.12
H 2.69 -2.49 -1.55
H 2.18 -0.80 -1.72
H 0.96 0.77 1.75
F -3.84 -0.44 1.63
C 0.86 2.52 0.52
C 0.60 3.03 -0.74
H 1.39 -2.09 -2.65
F -2.17 -0.21 2.98
C -2.68 -0.95 1.98
H -0.15 0.14 -2.34
C 0.76 1.16 0.76
C 0.41 0.29 -0.28
C 0.29 -1.18 -0.02
C 1.84 -1.83 -1.69
F -2.88 -2.17 2.49
H 0.02 2.57 -2.76
C 0.14 0.81 -1.54
H 0.68 4.10 -0.92
N 0.88 -2.12 -0.64
H 1.14 3.18 1.33

Structure: C/N=C(/COC(F)(F)F)c1ccccc1